Computed isomers (isolated molecules, 298.15 K):

C9H10N6O (±3 kJ/mol):

isomer	relative enthalpy (kJ/mol)
CNc1ncc(NC(=O)n2ccnc2)cn1	0.0
CC(=O)c1nc(C)cnc1Nc1cnn[nH]1	92.3

C12H14F2N6O2S (±1.4 kJ/mol):

isomer	relative enthalpy (kJ/mol)
NN(CCO)C(F)(F)c1nc(Cc2ncccc2/C=N/O)ns1	0.0
NN(CCO)C(F)(F)c1nc(Cc2ncccc2/C=N\O)ns1	19.7

C9H10 (±1.7 kJ/mol):

isomer	relative enthalpy (kJ/mol)
CC#CC1C=CCC=C1	0.0
C#C[C@@H]1CCC[C@H]1C#C	91.2
C=CC=C=CCC#CC	120.4
C#CCCC=C=CC=C	130.0
C#CC/C=C/CC#CC	134.1

C5H5F2N3S (±2 kJ/mol):

isomer	relative enthalpy (kJ/mol)
Nc1cc(S)nc(C(F)F)n1	0.0
FC(F)Nc1nccnc1S	37.5
Cc1nnnc(S)c1C(F)F	219.1

C10H16O4S (±1 kJ/mol):

isomer	relative enthalpy (kJ/mol)
C=C[C@@]1(C(=C)CO)OCC[C@@H]1S(C)(=O)=O	0.0
C=C[C@@]1(C(=C)CO)OCC[C@H]1S(C)(=O)=O	7.0

C4H12Si2 (±1.2 kJ/mol):

isomer	relative enthalpy (kJ/mol)
C=CC[SiH2]C[SiH3]	0.0
[SiH3]C[SiH2]C1CC1	29.0

C16H24N2O2S2 (±4 kJ/mol):

isomer	relative enthalpy (kJ/mol)
CC(C)([C@@H]1CCCCN1)S(=O)(=O)Nc1cccc2c1SCC2	0.0
CS[C@@H]1C[C@H](O)C[C@](Oc2cnc3c(n2)CCCC3)(SC)C1	20.7
O=S(=O)(CCCC[C@@H]1CCCC[C@H]2N[C@@H]12)c1ccc(S)nc1	158.1
O=C(NC1CCCCC1)[C@@H]1CCC[C@@](S)(C#C/C=N/O)CS1	277.3

C10H8ClF3O3 (±3 kJ/mol):

isomer	relative enthalpy (kJ/mol)
O=C(O)[C@@H](Cc1ccc(Cl)cc1)OC(F)(F)F	0.0
O=C(Cc1ccc(Cl)cc1)OCOC(F)(F)F	27.7
O=C(COC(F)(F)F)OCc1ccc(Cl)cc1	49.6